Enthalpies of isomers (calculated, gas phase, 298.15 K, from a machine-learned potential, ±0.2 kcal/mol)

C5H8O3S

| isomer | relative enthalpy (kcal/mol) |
| --- | --- |
| C[S@@](=O)[C@H]1O[C@@H]1[C@H]1CO1 | 1.4 |
| C[S@@](=O)[C@H]1O[C@@H]1[C@@H]1CO1 | 1.2 |
| C[S@@](=O)[C@@H]1O[C@H]1[C@@H]1CO1 | 0.8 |
| C[S@@](=O)[C@@H]1O[C@H]1[C@H]1CO1 | 0.0 |

C13H18FN

| isomer | relative enthalpy (kcal/mol) |
| --- | --- |
| CC(C)CN(C)/C=C\c1ccc(F)cc1 | 4.7 |
| CC(C)CN(C)/C=C/c1ccc(F)cc1 | 0.0 |